Geometry (calculated, isolated molecules, Å, at the energy minimum)

**CC#C/C=C\P, C5H7P**

Rotational constants (GHz): 5.652, 1.378, 1.124

13
CC#C/C=C\P C5H7P
H 2.016 -2.775 -0.151
P -1.354 1.540 -1.507
H 0.809 -3.144 1.080
H -2.587 2.172 -1.234
H 0.895 1.884 1.529
C 0.570 0.017 0.527
C 0.354 1.411 0.719
H 0.326 -2.985 -0.610
H -1.745 0.285 -0.995
C -0.475 2.146 -0.043
H -0.558 3.206 0.166
C 0.759 -1.166 0.360
C 0.989 -2.592 0.159

**CC(C)(C)/C=C\P, C6H13P**

Rotational constants (GHz): 3.748, 1.227, 1.167

20
CC(C)(C)/C=C\P C6H13P
H 1.350 -0.674 -1.895
H -0.588 -2.238 -1.550
C -0.644 1.543 1.181
H -1.403 2.259 1.476
C -0.177 -0.467 -0.372
H 0.887 3.120 2.183
H -0.046 -1.647 1.445
H -1.716 -0.910 -1.840
H 1.110 -2.103 0.188
C 0.776 0.122 -1.417
H -1.839 -1.866 -0.359
H 1.387 -0.663 1.152
H 0.221 0.653 -2.190
H 1.840 1.641 1.110
C -0.994 0.646 0.250
P 0.889 1.709 2.150
H -2.002 0.742 -0.146
C 0.614 -1.259 0.670
H 1.476 0.822 -0.963
C -1.140 -1.428 -1.072

**CC/C=C/P, C4H9P**

Rotational constants (GHz): 16.164, 1.365, 1.335

14
CC/C=C/P C4H9P
H 0.457 1.162 -0.658
H -1.597 -0.680 -3.105
H 1.710 0.085 1.295
H -0.032 -1.834 -0.973
H 0.580 -1.256 1.246
C -0.251 0.585 2.016
C 0.383 0.119 -0.363
H -0.175 1.659 1.842
H -0.297 0.926 -2.968
C 0.673 -0.183 1.075
H -1.289 0.295 1.859
C 0.032 -0.792 -1.275
H 0.004 0.395 3.057
P -0.198 -0.481 -3.048

**CC/C=C\P, C4H9P**

Rotational constants (GHz): 7.879, 1.988, 1.751

14
CC/C=C\P C4H9P
H -2.497 -0.789 -0.387
H 1.753 -0.903 -0.128
H -1.103 -0.731 1.534
C -0.807 -0.155 0.662
P -1.312 0.740 -1.957
C 0.480 0.599 0.776
C 1.686 -0.339 0.801
H 2.614 0.217 0.932
H 0.579 1.305 -0.050
H 0.466 1.192 1.693
H -1.887 -0.204 -2.834
H 1.602 -1.054 1.619
H 0.010 0.327 -2.236
C -1.584 -0.207 -0.424

**C[Si](C)(C)/C=C\P, C5H13PSi**

Rotational constants (GHz): 2.663, 1.013, 0.963

20
C[Si](C)(C)/C=C\P C5H13PSi
H 0.363 0.715 -2.406
H 1.792 -2.377 -1.113
H -0.535 -1.990 1.544
H 1.804 1.006 1.110
C -0.903 -1.659 0.572
H -1.850 -1.140 0.726
C 1.943 -1.481 -0.510
C -0.309 -0.008 -1.942
H 0.365 2.700 1.868
H -0.396 -0.865 -2.613
P -1.823 1.974 0.841
H -1.099 -2.546 -0.033
H -1.872 3.335 0.461
H -2.293 2.250 2.146
H 2.686 -0.862 -1.016
C -0.043 1.910 1.245
H 2.363 -1.792 0.448
Si 0.338 -0.553 -0.277
H -1.293 0.452 -1.852
C 0.761 0.931 0.801

**Fc1ccc(/C=C/P)cc1, C8H8FP**

Rotational constants (GHz): 4.874, 0.412, 0.382

18
Fc1ccc(/C=C/P)cc1 C8H8FP
C 0.342 0.878 2.256
H -2.255 -1.145 -0.172
C -0.566 -0.413 -1.186
C 1.650 1.266 2.017
H -0.082 1.008 3.241
C -1.748 -1.041 -1.126
H -1.419 0.049 1.394
C 2.239 1.137 0.774
H -1.627 -1.604 -3.489
P -2.690 -1.625 -2.560
H 3.260 1.455 0.627
H -0.070 -0.332 -2.148
C 1.485 0.592 -0.258
H 1.931 0.482 -1.238
C -0.394 0.338 1.213
H -2.585 -3.013 -2.312
F 2.364 1.791 3.025
C 0.166 0.177 -0.059